Calculated bond lengths and angles of CS[C@@H]1CN[C@H](CC(=O)c2ccncn2)N1 (gas phase, atoms numbered as in the SMILES, hydrogens last):

| bond | length (Å) |
| --- | --- |
| C1-S2 | 1.799 |
| S2-C3 | 1.812 |
| C3-C4 | 1.551 |
| C4-N5 | 1.464 |
| N5-C6 | 1.449 |
| C6-C7 | 1.525 |
| C7-C8 | 1.506 |
| C8=O9 | 1.215 |
| C8-C10 | 1.506 |
| C10:C11 | 1.389 |
| C11:C12 | 1.386 |
| C12:N13 | 1.335 |
| N13:C14 | 1.332 |
| C14:N15 | 1.333 |
| C6-N16 | 1.469 |
| N16-C3 | 1.456 |
| N15:C10 | 1.336 |

| angle | value (degrees) |
| --- | --- |
| C1-S2-C3 | 99.9 |
| S2-C3-C4 | 115.7 |
| S2-C3-N16 | 112.6 |
| C4-C3-N16 | 102.8 |
| C3-C4-N5 | 106.7 |
| C4-N5-C6 | 103.9 |
| N5-C6-C7 | 112.8 |
| N5-C6-N16 | 103.8 |
| C7-C6-N16 | 110.7 |
| C6-C7-C8 | 108.5 |
| C7-C8-O9 | 122.0 |
| C7-C8-C10 | 118.8 |
| O9-C8-C10 | 119.2 |
| C8-C10-C11 | 119.6 |